## Reaction energies, computed (gas phase, 298.15 K, ±0.6 kcal/mol)

reaction                                                                          type                                          heat of reaction (kcal/mol)
COc1cc(C)no1 + chlorine (ClCl) = COc1onc(C)c1Cl + hydrogen chloride (Cl)          chlorination of the aromatic ring             -24.6
NC(=O)CC(=O)O + methanol (CO) = COC(=O)CC(N)=O + water (O)                        esterification with methanol                  -5.3
ONC1CCCCCN1 + chlorine (ClCl) = ONC1CCCCC(Cl)N1 + hydrogen chloride (Cl)          chlorination of a saturated carbon            -33.9
NCCCOO + hydrogen ([H][H]) = NCCCO + water (O)                                    reduction of the hydroperoxide with hydrogen  -74.4
OB(O)N1CCCNC1 + chlorine (ClCl) = OB(O)N1CNCC(Cl)C1 + hydrogen chloride (Cl)      chlorination of a saturated carbon            -31.4
C1=CC(C2CC2)CO1 + bromine (BrBr) = BrC1OCC(C2CC2)C1Br                             addition of bromine to the C=C bond           -29.6
CNCS(C)(=O)=O + chlorine (ClCl) = CNCS(=O)(=O)CCl + hydrogen chloride (Cl)        chlorination of a saturated carbon            -23.3
CS(=O)CC=C=O + chlorine (ClCl) = O=C=CCS(=O)CCl + hydrogen chloride (Cl)          chlorination of a saturated carbon            -25.7
CC(=O)OC(C)N(C)C + water (O) = acetic acid (CC(=O)O) + CC(O)N(C)C                 hydrolysis of the C(=O)-O bond                3.7
COCNS(=O)(=O)CO + chlorine (ClCl) = COC(Cl)NS(=O)(=O)CO + hydrogen chloride (Cl)  chlorination of a saturated carbon            -30.8
O=C(CCO)OCCO + methane (C) = CC(=O)OCCO + ethanol (CCO)                           exchange of groups with methane               4.3
OCCCCS = C=CCCS + water (O)                                                       loss of water                                 7.9